# Electron affinities of radicals, calculated (gas phase, 298.15 K, machine-learned potential, ±0.4 kcal/mol)

{"radical": "CNC(=O)C([NH])CCl", "anion": "CNC(=O)C([NH-])CCl", "electron_affinity_kcal_per_mol": 41.7}
{"radical": "CCC([NH])CC=O", "anion": "CCC([NH-])CC=O", "electron_affinity_kcal_per_mol": 29.5}
{"radical": "CCC(N)[CH]C=O", "anion": "CCC(N)[CH-]C=O", "electron_affinity_kcal_per_mol": 45.1}